## Geometry, computed (gas phase, Å, at the energy minimum)

34
C11H12F3N3O4S
H 3.742 -0.299 2.408
C 2.437 0.594 -0.402
H 0.409 1.370 -0.288
O -5.543 -0.405 0.287
C 0.345 -0.744 -0.251
N -1.679 -2.117 -0.190
C -1.089 -0.929 -0.147
N -1.997 0.065 0.007
H -7.546 -0.344 0.487
F 4.785 -2.059 -1.630
C -3.013 -1.869 -0.059
C -4.419 0.315 0.240
H 2.609 -1.142 -1.697
C -3.236 -0.519 0.066
O 4.487 1.590 0.841
H -6.857 1.059 -0.378
O 2.204 2.418 1.391
O -4.372 1.521 0.332
H 3.958 1.638 -1.615
C 0.963 0.439 -0.322
H 0.907 -1.668 -0.265
F 4.619 -1.412 0.414
C -6.735 0.374 0.456
H -1.840 1.054 0.097
H -3.745 -2.657 -0.061
H 2.428 1.197 -2.538
C 3.227 -0.398 -1.216
C 4.569 -0.984 -0.858
S 3.098 1.356 1.058
H -6.685 0.941 1.381
H 2.403 0.560 3.001
N 2.894 0.204 2.195
C 3.081 1.013 -1.699
F 5.591 -0.159 -1.044

Structure: COC(=O)c1cnc(/C=C/[C@]2(S(N)(=O)=O)C[C@H]2C(F)(F)F)[nH]1

34
C11H12F3N3O4S
C -2.986 2.583 -2.071
C -0.052 -3.234 1.952
S 2.850 -0.456 2.453
O -3.717 2.920 -1.167
H -5.196 3.269 -3.301
H -0.754 1.349 -3.768
F -1.021 -2.393 2.337
C -4.282 3.786 -3.581
H 1.493 -2.682 3.348
H -2.046 1.477 0.201
H -4.197 4.702 -3.004
O 3.598 -1.218 3.404
H 2.267 -3.517 0.466
C 1.258 -0.967 0.290
C 2.470 -2.991 1.388
H 3.412 -3.195 1.871
C 0.209 -0.146 0.409
C -1.822 1.729 -1.880
O -3.146 2.945 -3.348
C 1.921 -1.597 1.461
H 1.680 -1.155 -0.689
N 3.909 0.162 1.369
C 1.304 -2.703 2.284
N -1.512 1.270 -0.627
N 0.028 0.454 -1.991
H 4.865 -0.019 1.637
F -0.264 -4.392 2.588
O 1.965 0.584 2.867
H 3.723 1.130 1.157
H -0.218 0.057 1.383
H -4.271 3.998 -4.644
C -0.398 0.507 -0.734
C -0.852 1.208 -2.706
F -0.218 -3.463 0.647

Structure: COC(=O)c1cnc(/C=C/[C@]2(S(N)(=O)=O)C[C@@H]2C(F)(F)F)[nH]1

34
C11H12F3N3O4S
H 4.013 -0.123 0.878
C 2.285 -0.336 -0.492
H -5.275 0.995 -0.232
O 2.735 -0.907 -2.959
H 1.612 0.106 1.527
N -0.718 -1.001 0.161
H -2.448 -1.451 2.856
F 0.187 1.892 -0.349
S 2.076 0.102 -2.196
C 1.235 1.944 0.488
H -5.518 1.528 1.455
C 3.365 0.441 0.225
H 0.307 -0.703 -3.251
C -4.799 1.406 0.654
F 2.027 2.926 0.075
C 1.936 0.614 0.630
H 1.408 -3.499 0.676
H -4.334 2.356 0.405
C -0.010 -1.892 0.886
H -0.487 -0.660 -0.766
C 1.257 -2.455 0.435
N 0.455 -0.108 -2.446
C 2.222 -1.802 -0.227
O -2.707 0.727 -0.788
O 2.393 1.483 -2.345
H 3.811 1.259 -0.320
H -0.029 0.778 -2.524
H 3.088 -2.357 -0.562
C -2.812 0.243 0.317
F 0.751 2.303 1.684
C -1.752 -1.429 2.037
O -3.818 0.492 1.160
C -1.839 -0.688 0.878
N -0.617 -2.185 2.031

Structure: COC(=O)c1cnc(/C=C\[C@]2(S(N)(=O)=O)C[C@H]2C(F)(F)F)[nH]1

34
C11H12F3N3O4S
C 0.627 -1.176 -1.571
C -2.427 1.715 4.540
O -2.284 0.448 2.239
H -1.060 0.393 -0.068
O -1.115 -1.840 -3.371
H -2.606 -0.483 -1.916
F 3.569 -0.747 -1.511
H 1.776 -0.652 0.224
H -2.241 2.370 5.383
N -2.017 -0.935 -1.229
H -2.557 -1.437 -0.535
C 1.715 -2.206 -1.348
C -0.532 1.796 1.441
N 1.058 2.760 0.176
H 1.234 2.132 -2.460
H 1.424 -3.242 -1.441
C -1.518 1.369 2.425
C 0.415 2.796 1.377
N -0.444 1.133 0.249
F 3.945 -2.859 -1.331
O -0.986 -3.191 -1.276
F 3.173 -2.056 -3.175
O -1.476 2.102 3.540
C 1.164 -1.438 -0.190
C 0.521 1.736 -0.480
H 0.542 -1.982 0.505
C 0.905 0.079 -2.322
H 0.650 3.527 2.130
H -2.278 0.675 4.818
H -3.439 1.845 4.166
H 1.178 -0.058 -3.360
S -0.925 -1.940 -1.963
C 0.902 1.323 -1.823
C 3.104 -1.954 -1.843

Structure: COC(=O)c1cnc(/C=C\[C@]2(S(N)(=O)=O)C[C@@H]2C(F)(F)F)[nH]1

30
C11H9FN6O3
C 1.692 -0.023 1.563
H -0.475 -0.858 -6.973
C -0.124 -1.765 -6.487
C 0.109 1.574 5.788
H 2.260 -0.885 -1.008
H 0.774 -2.137 -6.965
C -1.495 1.520 4.037
N -0.567 1.039 3.207
C 0.283 -0.199 -0.444
O 2.735 -0.431 1.097
N 0.515 0.106 0.889
N 1.655 0.357 2.906
H -2.489 1.679 3.644
O 0.253 -1.489 -5.133
C -1.186 1.800 5.349
H -0.914 -2.511 -6.514
N -0.972 0.033 -0.825
H -0.282 0.462 1.410
C -0.322 -0.735 -2.977
H 2.544 0.242 3.365
C 1.249 -0.704 -1.334
C -0.737 -1.013 -4.382
F -2.111 2.282 6.183
H -2.283 -0.055 -2.422
N 1.037 1.098 4.971
N 0.937 -0.968 -2.594
C 0.651 0.851 3.711
O -1.861 -0.819 -4.780
C -1.270 -0.236 -2.093
H 0.393 1.784 6.811

Structure: COC(=O)c1cnc(NC(=O)Nc2ncc(F)cn2)cn1

34
C12H11N3O6S2
N -2.909 1.262 0.501
H -1.827 2.332 -6.053
S 3.938 -0.463 1.785
H 3.429 -0.475 4.086
C -2.523 2.698 -5.309
O -1.248 0.485 2.874
O 4.949 -1.096 0.992
C 2.404 -1.278 1.445
C 0.025 -1.296 1.482
N -1.567 0.698 -1.859
C 1.211 -3.205 0.643
O 3.711 0.948 1.704
C -1.915 0.381 0.363
O -2.181 2.004 -4.099
N -1.244 0.062 -0.729
H 5.179 -0.381 3.735
C -2.921 2.335 -3.054
H 3.362 -3.018 0.654
C -3.225 1.885 -0.618
H -3.548 2.472 -5.590
H 1.211 -4.196 0.215
C 1.213 -0.627 1.742
H -0.939 -3.067 0.763
O -2.503 -1.503 2.039
C 4.240 -0.867 3.478
S -1.495 -0.504 1.874
H 4.327 -1.945 3.576
C -2.536 1.599 -1.807
C 2.415 -2.555 0.893
O -3.819 3.140 -3.057
H -4.021 2.616 -0.603
C 0.008 -2.578 0.941
H 1.212 0.370 2.159
H -2.415 3.769 -5.167

Structure: COC(=O)c1cnc(S(=O)(=O)c2cccc(S(C)(=O)=O)c2)nn1